Computed proton affinities (gas phase, 298.15 K, ±0.02 eV)

CC(=O)CC(=O)CC(C)C:

| ion formed | atom | proton affinity (eV) |
| --- | --- | --- |
| CC(=O)CC(=[OH+])CC(C)C | O | 9.104 |

CC(=O)CC(=O)CC(F)(F)F:

| ion formed | atom | proton affinity (eV) |
| --- | --- | --- |
| CC(=[OH+])CC(=O)CC(F)(F)F | O | 8.692 |

CC(=O)CC(=O)CCN:

| ion formed | atom | proton affinity (eV) |
| --- | --- | --- |
| CC(=O)CC(=O)CC[NH3+] | N | 10.004 |

CC(=O)CC(=O)CCO:

| ion formed | atom | proton affinity (eV) |
| --- | --- | --- |
| CC(=[OH+])CC(=O)CCO | O | 9.127 |
| CC(=O)CC(=[OH+])CCO | O | 9.126 |

CC(=O)CC(=O)CNC(C)=O:

| ion formed | atom | proton affinity (eV) |
| --- | --- | --- |
| CC(=O)CC(=O)CNC(C)=[OH+] | O | 9.504 |
| CC(=O)NCC(=O)CC(C)=[OH+] | O | 9.314 |

CC(=O)CC(=O)COC(C)=O:

| ion formed | atom | proton affinity (eV) |
| --- | --- | --- |
| CC(=O)OCC(=O)CC(C)=[OH+] | O | 9.021 |
| CC(=O)CC(=O)COC(C)=[OH+] | O | 8.831 |
| CC(=O)CC(=O)C[OH+]C(C)=O | O | 8.173 |

CC(=O)CC(=O)CP(=O)(O)O:

| ion formed | atom | proton affinity (eV) |
| --- | --- | --- |
| CC(=O)CC(=O)CP(O)(O)=[OH+] | O | 9.302 |
| CC(=[OH+])CC(=O)CP(=O)(O)O | O | 9.138 |
| CC(=O)CC(=[OH+])CP(=O)(O)O | O | 8.901 |